## Computed electron affinities of radicals (gas phase, 298.15 K, machine-learned potential, ±0.5 kcal/mol)

radical	anion	electron affinity (kcal/mol)
[O]C1CNC(O)C1	[O-]C1CNC(O)C1	59.7
OC1C[N]C(O)C1	OC1C[N-]C(O)C1	35.8
[O]C1CC(O)CN1	[O-]C1CC(O)CN1	59.6
CC1(CC[O])OCCO1	CC1(CC[O-])OCCO1	46.5
[NH]C(=O)c1cc(F)nc(-c2ccccc2)c1	[NH-]C(=O)c1cc(F)nc(-c2ccccc2)c1	82.5
[O]CCC1OC1B(O)O	[O-]CCC1OC1B(O)O	49.8
[O]B(O)C1OC1CCO	[O-]B(O)C1OC1CCO	86.6
O=C[CH]OCc1ccccc1	O=C[CH-]OCc1ccccc1	39.5
[NH]C=CC=CC1CCC1	[NH-]C=CC=CC1CCC1	32.7